Computed bonds broken and formed (isolated molecules, 298.15 K, bond dissociation enthalpies in kJ/mol, from a machine-learned potential, ±2 kJ/mol)

C=C(C=CO)c1ccccc1 + chloromethane, CCl -> C=C(C)C=CO + chlorobenzene, Clc1ccccc1: ΔH -0.2 kJ/mol
  broken: C-C in C=C(C=CO)c1ccccc1 433.0, C-Cl in chloromethane, CCl 349.7
  formed: C-C in C=C(C)C=CO 377.5, C-Cl in chlorobenzene, Clc1ccccc1 405.4

C=C(C=CP(C)C)c1ccc(N)cc1 + hydrogen sulfide, S -> C=C(C=CS)c1ccc(N)cc1 + CPC: ΔH 39.3 kJ/mol
  broken: C-P in C=C(C=CP(C)C)c1ccc(N)cc1 359.8, S-H in hydrogen sulfide, S 380.5
  formed: C-S in C=C(C=CS)c1ccc(N)cc1 365.7, P-H in CPC 335.3

C=C(C=CS)CC#N + bromine, BrBr -> C=C(Br)C=CS + N#CCBr: ΔH 4.5 kJ/mol
  broken: C-C in C=C(C=CS)CC#N 337.5, Br-Br in bromine, BrBr 192.5
  formed: C-Br in C=C(Br)C=CS 282.8, C-Br in N#CCBr 242.7

C=C(C=CS)CCl + chlorine, ClCl -> C=C(C=CS)C(Cl)Cl + hydrogen chloride, Cl: ΔH -105.3 kJ/mol
  broken: C-H in C=C(C=CS)CCl 365.3, Cl-Cl in chlorine, ClCl 242.0
  formed: C-Cl in C=C(C=CS)C(Cl)Cl 281.5, H-Cl in hydrogen chloride, Cl 431.1